# Proton affinities (calculated, isolated molecules, 298.15 K, ±2 kJ/mol)

## CC(=O)OC1CCN(N(C)C)C1

{"ion_formed": "CC(=O)OC1CC[NH+](N(C)C)C1", "atom": "N", "proton_affinity_kj_per_mol": 985.9}
{"ion_formed": "CC(=O)OC1CCN([NH+](C)C)C1", "atom": "N", "proton_affinity_kj_per_mol": 979.2}

## O=C(O)CC(=O)C(F)(F)F

{"ion_formed": "O=C(CC(O)=[OH+])C(F)(F)F", "atom": "O", "proton_affinity_kj_per_mol": 793.3}

## C[Si](C)(C)C=Cc1cccc(S)c1

{"ion_formed": "C[Si](C)(C)C=Cc1cccc([SH2+])c1", "atom": "S", "proton_affinity_kj_per_mol": 801.7}